**Calculated enthalpies of isomers (isolated molecules, 298.15 K)**

**C13H11N (±0.03 eV)**

isomer: enthalpy above the lowest of these (eV)
C#CC[C@@H]1C[C@H]1c1ccc(C#N)cc1: 0.690
C#C[C@@H]1CC[C@H]1c1ccc(C#N)cc1: 0.564
C=CC1=C[C@@H](c2ccc(C#N)cc2)C1: 0.000
C=CCCC#Cc1ccc(C#N)cc1: 0.333
CC#C[C@@H]1C[C@@H]1c1ccc(C#N)cc1: 0.529
C=CCC1=C[C@@H]1c1ccc(C#N)cc1: 1.094

**C17H32N4O2S (±0.015 eV)**

CC(C)[C@@]12CC[C@@H](N(/C=N/O)C[C@@H]3CNC[C@@H]3NO)[C@@H]1CCSC2: 0.000
CC(C)[C@@]12CC[C@@H](N(/C=N\O)C[C@@H]3CNC[C@@H]3NO)[C@@H]1CCSC2: 0.271
CC(C)[C@@]12CC[C@@H](N(/C=N/O)C[C@@H]3CNC[C@H]3NO)[C@@H]1CCSC2: 0.009
CC(C)[C@@]12CC[C@@H](N(/C=N\O)C[C@H]3CNC[C@@H]3NO)[C@H]1CCSC2: 0.648

**C2H4ClF (±0.009 eV)**

FCCCl: 0.218
C[C@@H](F)Cl: 0.000

**C14H28N3O2P (±0.013 eV)**

CCC(C)(C)[C@@H]1C[C@@H](C)N[C@@H]1[P@](C/C=N/O)CC(N)=O: 0.257
CCC(C)(C)[C@@H]1C[C@@H](C)N[C@H]1[P@](C/C=N/O)CC(N)=O: 0.000
CCC(C)(C)[C@@H]1C[C@@H](C)N[C@@H]1[P@](C/C=N\O)CC(N)=O: 0.281
CCC(C)(C)[C@@H]1C[C@@H](C)N[C@@H]1[P@@](C/C=N/O)CC(N)=O: 0.321

**C5H8BrNO3 (±0.02 eV)**

CC(=O)COC(=O)[C@@H](N)Br: 0.939
CN(CC(=O)O)C(=O)CBr: 0.494
O=C[C@@H](CBr)CC[N+](=O)[O-]: 3.944
O=CN(CBr)CCC(=O)O: 0.322
CC(=O)OCC(=O)NCBr: 0.439
COC(=O)[C@@H](Br)CC(N)=O: 0.320
CN(CBr)C(=O)CC(=O)O: 0.335
O=C(O)CCNC(=O)CBr: 0.000

**C13H23FN3O3P (±0.013 eV)**

C[C@@H]1C[C@@H](Oc2ocnc2O)N[C@@](CN)([C@@H](F)P(C)C)C1: 0.293
C[C@@H]1C[C@@H](Oc2ocnc2O)N[C@](CN)([C@H](F)P(C)C)C1: 0.000
C[C@@H]1C[C@@H](Oc2ocnc2O)N[C@@](CN)([C@H](F)P(C)C)C1: 0.043
C[C@@H]1C[C@@H](Oc2ocnc2O)N[C@](CN)([C@@H](F)P(C)C)C1: 0.129